Enthalpies of homolysis (calculated, gas phase, 298.15 K, ±0.5 kcal/mol)

**O=CC=CC(O)c1ccco1**

| bond | radicals formed | enthalpy of homolysis (kcal/mol) |
| --- | --- | --- |
| C-C | [CH]=O (formyl radical) + [CH]=CC(O)c1ccco1 | 98.1 |
| C-C | [CH]=CC=O + O[CH]c1ccco1 | 84.1 |
| C-O | O=CC=C[CH]c1ccco1 + [OH] (hydroxyl radical) | 68.3 |
| C-C | O=CC=C[CH]O + [c]1ccco1 | 79.6 |
| C-H | O=[C]C=CC(O)c1ccco1 + [H] (hydrogen atom) | 90.9 |
| C-H | O=C[C]=CC(O)c1ccco1 + [H] (hydrogen atom) | 110.2 |
| C-H | O=CC=[C]C(O)c1ccco1 + [H] (hydrogen atom) | 109.9 |
| C-H | O=CC=C[C](O)c1ccco1 + [H] (hydrogen atom) | 61.0 |
| O-H | [O]C(C=CC=O)c1ccco1 + [H] (hydrogen atom) | 107.8 |
| C-H | O=CC=CC(O)c1[c]cco1 + [H] (hydrogen atom) | 120.3 |
| C-H | O=CC=CC(O)c1c[c]co1 + [H] (hydrogen atom) | 120.2 |
| C-H | O=CC=CC(O)c1cc[c]o1 + [H] (hydrogen atom) | 120.0 |

**OCn1ccnn1**

| bond | radicals formed | enthalpy of homolysis (kcal/mol) |
| --- | --- | --- |
| C-O | [OH] (hydroxyl radical) + [CH2]n1ccnn1 | 91.7 |
| C-N | [CH2]O + C1=CN=N[N]1 | 95.3 |
| O-H | [O]Cn1ccnn1 + [H] (hydrogen atom) | 107.5 |
| C-H | O[CH]n1ccnn1 + [H] (hydrogen atom) | 92.5 |
| C-H | OCn1[c]cnn1 + [H] (hydrogen atom) | 121.4 |
| C-H | OCn1c[c]nn1 + [H] (hydrogen atom) | 119.7 |

**OC(=Cc1ccccc1)CC1CC1**

| bond | radicals formed | enthalpy of homolysis (kcal/mol) |
| --- | --- | --- |
| C-O | [OH] (hydroxyl radical) + [C](=Cc1ccccc1)CC1CC1 | 109.2 |
| C-C | [CH]=C(O)CC1CC1 + [c]1ccccc1 (phenyl radical) | 118.4 |
| C-C | O[C]=Cc1ccccc1 + [CH2]C1CC1 | 100.0 |
| C-C | [CH2]C(O)=Cc1ccccc1 + [CH]1CC1 | 82.6 |
| O-H | [O]C(=Cc1ccccc1)CC1CC1 + [H] (hydrogen atom) | 77.0 |
| C-H | OC(=[C]c1ccccc1)CC1CC1 + [H] (hydrogen atom) | 106.0 |
| C-H | OC(=Cc1[c]cccc1)CC1CC1 + [H] (hydrogen atom) | 112.9 |
| C-H | OC(=Cc1c[c]ccc1)CC1CC1 + [H] (hydrogen atom) | 112.4 |
| C-H | OC(=Cc1cc[c]cc1)CC1CC1 + [H] (hydrogen atom) | 113.0 |
| C-H | OC([CH]C1CC1)=Cc1ccccc1 + [H] (hydrogen atom) | 84.6 |
| C-H | OC(=Cc1ccccc1)C[C]1CC1 + [H] (hydrogen atom) | 106.9 |
| C-H | OC(=Cc1ccccc1)CC1[CH]C1 + [H] (hydrogen atom) | 109.3 |

**CC(=O)OC1CCCC1F**

| bond | radicals formed | enthalpy of homolysis (kcal/mol) |
| --- | --- | --- |
| C-C | [CH3] (methyl radical) + O=[C]OC1CCCC1F | 94.3 |
| C-O | C[C]=O (acetyl radical) + [O]C1CCCC1F | 99.1 |
| C-O | CC([O])=O + FC1[CH]CCC1 | 87.0 |
| C-F | CC(=O)OC1[CH]CCC1 + [F] (fluorine atom) | 112.3 |
| C-H | [CH2]C(=O)OC1CCCC1F + [H] (hydrogen atom) | 98.6 |
| C-H | CC(=O)O[C]1CCCC1F + [H] (hydrogen atom) | 98.0 |
| C-H | CC(=O)OC1[CH]CCC1F + [H] (hydrogen atom) | 97.4 |
| C-H | CC(=O)OC1C[CH]CC1F + [H] (hydrogen atom) | 97.2 |
| C-H | CC(=O)OC1CC[CH]C1F + [H] (hydrogen atom) | 97.9 |
| C-H | CC(=O)OC1CCC[C]1F + [H] (hydrogen atom) | 98.7 |

**CN(CCO)C(=O)CN**

| bond | radicals formed | enthalpy of homolysis (kcal/mol) |
| --- | --- | --- |
| C-N | [CH3] (methyl radical) + NCC(=O)[N]CCO | 88.4 |
| C-N | C[N]C(=O)CN + [CH2]CO | 91.4 |
| C-C | [CH2]N(C)C(=O)CN + [CH2]O | 80.3 |
| C-O | [CH2]CN(C)C(=O)CN + [OH] (hydroxyl radical) | 96.6 |
| C-N | C[N]CCO + NC[C]=O | 89.8 |
| C-C | CN([C]=O)CCO + [CH2]N | 80.0 |
| C-N | [CH2]C(=O)N(C)CCO + [NH2] (amino radical) | 82.8 |
| C-H | [CH2]N(CCO)C(=O)CN + [H] (hydrogen atom) | 92.2 |
| C-H | CN([CH]CO)C(=O)CN + [H] (hydrogen atom) | 95.3 |
| C-H | CN(C[CH]O)C(=O)CN + [H] (hydrogen atom) | 92.2 |
| O-H | CN(CC[O])C(=O)CN + [H] (hydrogen atom) | 105.6 |
| C-H | CN(CCO)C(=O)[CH]N + [H] (hydrogen atom) | 80.3 |
| N-H | CN(CCO)C(=O)C[NH] + [H] (hydrogen atom) | 100.0 |

**CC(=O)NC(F)Cc1ccc([N+](=O)[O-])cc1**

| bond | radicals formed | enthalpy of homolysis (kcal/mol) |
| --- | --- | --- |
| C-C | [CH3] (methyl radical) + O=[C]NC(F)Cc1ccc([N+](=O)[O-])cc1 | 89.6 |
| C-N | C[C]=O (acetyl radical) + [NH]C(F)Cc1ccc([N+](=O)[O-])cc1 | 96.7 |
| C-N | CC([NH])=O + O=[N+]([O-])c1ccc(C[CH]F)cc1 | 101.7 |
| C-F | CC(=O)N[CH]Cc1ccc([N+](=O)[O-])cc1 + [F] (fluorine atom) | 111.7 |
| C-C | CC(=O)N[CH]F + [CH2]c1ccc([N+](=O)[O-])cc1 | 79.1 |
| C-C | [CH2]C(F)NC(C)=O + O=[N+]([O-])c1cc[c]cc1 | 105.4 |
| C-H | [CH2]C(=O)NC(F)Cc1ccc([N+](=O)[O-])cc1 + [H] (hydrogen atom) | 99.5 |
| N-H | CC(=O)[N]C(F)Cc1ccc([N+](=O)[O-])cc1 + [H] (hydrogen atom) | 110.2 |
| C-H | CC(=O)N[C](F)Cc1ccc([N+](=O)[O-])cc1 + [H] (hydrogen atom) | 97.8 |
| C-H | CC(=O)NC(F)[CH]c1ccc([N+](=O)[O-])cc1 + [H] (hydrogen atom) | 89.7 |
| C-H | CC(=O)NC(F)Cc1[c]cc([N+](=O)[O-])cc1 + [H] (hydrogen atom) | 113.3 |
| C-H | CC(=O)NC(F)Cc1c[c]c([N+](=O)[O-])cc1 + [H] (hydrogen atom) | 115.6 |
| C-N | CC(=O)NC(F)Cc1cc[c]cc1 + O=[N+][O-] | 73.2 |